Bond dissociation enthalpies of C=CCC=NCC=O (calculated, isolated molecules, 298.15 K, ±0.5 kcal/mol):

{"bond": "C-H", "radicals_formed": "[CH]=CCC=NCC=O + [H] (hydrogen atom)", "bond_dissociation_enthalpy_kcal_per_mol": 111.3}
{"bond": "C-H", "radicals_formed": "C=[C]CC=NCC=O + [H] (hydrogen atom)", "bond_dissociation_enthalpy_kcal_per_mol": 108.8}
{"bond": "C-H", "radicals_formed": "C=CC[C]=NCC=O + [H] (hydrogen atom)", "bond_dissociation_enthalpy_kcal_per_mol": 98.2}
{"bond": "C-H", "radicals_formed": "C=CCC=NC[C]=O + [H] (hydrogen atom)", "bond_dissociation_enthalpy_kcal_per_mol": 89.8}
{"bond": "C-C", "radicals_formed": "[CH]=C (vinyl radical) + [CH2]C=NCC=O", "bond_dissociation_enthalpy_kcal_per_mol": 89.0}
{"bond": "C-H", "radicals_formed": "C=CCC=N[CH]C=O + [H] (hydrogen atom)", "bond_dissociation_enthalpy_kcal_per_mol": 80.5}
{"bond": "C-H", "radicals_formed": "C=C[CH]C=NCC=O + [H] (hydrogen atom)", "bond_dissociation_enthalpy_kcal_per_mol": 78.5}
{"bond": "C-C", "radicals_formed": "[CH2]C=C (allyl radical) + [CH]=NCC=O", "bond_dissociation_enthalpy_kcal_per_mol": 76.2}
{"bond": "C-C", "radicals_formed": "[CH2]N=CCC=C + [CH]=O (formyl radical)", "bond_dissociation_enthalpy_kcal_per_mol": 70.8}
{"bond": "C-N", "radicals_formed": "C=CCC=[N] + [CH2]C=O", "bond_dissociation_enthalpy_kcal_per_mol": 67.0}